Conformers, computed (gas phase, atoms numbered as in the SMILES, hydrogens last, ±0.1 kcal/mol)

C[S@](=O)[C@@H](O)/C=C\C1CCC1:

conformer: shape, relative energy (kcal/mol)
1: C1-S2-C4-O5 156°; S2-C4-O5-H16 -43°; S2-C4-C6-C7 105°; C6-C7-C8-C9 -125°; hydrogen bond O5-H···O3 2.13 Å, 0.00
2: C1-S2-C4-O5 72°; S2-C4-O5-H16 35°; S2-C4-C6-C7 83°; C6-C7-C8-C9 144°; hydrogen bond O5-H···O3 1.98 Å, 0.88
3: C1-S2-C4-O5 160°; S2-C4-O5-H16 -47°; S2-C4-C6-C7 -68°; C6-C7-C8-C9 131°; hydrogen bond O5-H···O3 2.22 Å, 1.56
4: C1-S2-C4-O5 73°; S2-C4-O5-H16 35°; S2-C4-C6-C7 83°; C6-C7-C8-C9 138°; hydrogen bond O5-H···O3 1.97 Å, 1.86
5: C1-S2-C4-O5 72°; S2-C4-O5-H16 36°; S2-C4-C6-C7 114°; C6-C7-C8-C9 73°; hydrogen bond O5-H···O3 1.99 Å, 2.01

C[S@](=O)[C@H](O)/C=C\CC#N:

1: C1-S2-C4-O5 70°; S2-C4-O5-H15 35°; S2-C4-C6-C7 114°; C6-C7-C8-C9 -103°; hydrogen bond O5-H···O3 1.96 Å, 0.00
2: C1-S2-C4-O5 71°; S2-C4-O5-H15 36°; S2-C4-C6-C7 121°; C6-C7-C8-C9 136°; hydrogen bond O5-H···O3 1.97 Å, 1.09
3: C1-S2-C4-O5 69°; S2-C4-O5-H15 39°; S2-C4-C6-C7 -81°; C6-C7-C8-C9 -129°; hydrogen bond O5-H···O3 2.07 Å, 1.10
4: C1-S2-C4-O5 70°; S2-C4-O5-H15 37°; S2-C4-C6-C7 119°; C6-C7-C8-C9 -177°; hydrogen bond O5-H···O3 1.99 Å, 1.34

C[S@](=O)[C@@H](O)/C=C\CC#N:

1: C1-S2-C4-O5 80°; S2-C4-O5-H15 26°; S2-C4-C6-C7 104°; C6-C7-C8-C9 -49°; hydrogen bond O5-H···O3 1.86 Å, 0.00
2: C1-S2-C4-O5 153°; S2-C4-O5-H15 -40°; S2-C4-C6-C7 113°; C6-C7-C8-C9 -101°; hydrogen bond O5-H···O3 2.06 Å, 0.82
3: C1-S2-C4-O5 76°; S2-C4-O5-H15 28°; S2-C4-C6-C7 -115°; C6-C7-C8-C9 -138°; hydrogen bond O5-H···O3 1.87 Å, 1.48
4: C1-S2-C4-O5 163°; S2-C4-O5-H15 -48°; S2-C4-C6-C7 -72°; C6-C7-C8-C9 130°; hydrogen bond O5-H···O3 2.24 Å, 1.75
5: C1-S2-C4-O5 -69°; S2-C4-O5-H15 -69°; S2-C4-C6-C7 78°; C6-C7-C8-C9 128°, 2.29

C[S@](=O)[C@H](O)/C=C\Cc1ccccc1:

1: C1-S2-C4-O5 71°; S2-C4-O5-H19 37°; S2-C4-C6-C7 -82°; C6-C7-C8-C9 122°; C7-C8-C9-C10 86°; hydrogen bond O5-H···O3 2.02 Å, 0.00
2: C1-S2-C4-O5 72°; S2-C4-O5-H19 37°; S2-C4-C6-C7 -81°; C6-C7-C8-C9 120°; C7-C8-C9-C10 82°; hydrogen bond O5-H···O3 2.02 Å, 0.02
3: C1-S2-C4-O5 70°; S2-C4-O5-H19 38°; S2-C4-C6-C7 -82°; C6-C7-C8-C9 -123°; C7-C8-C9-C10 -121°; hydrogen bond O5-H···O3 2.04 Å, 0.32
4: C1-S2-C4-O5 72°; S2-C4-O5-H19 34°; S2-C4-C6-C7 -92°; C6-C7-C8-C9 64°; C7-C8-C9-C10 -125°; hydrogen bond O5-H···O3 1.95 Å, 0.41
5: C1-S2-C4-O5 67°; S2-C4-O5-H19 42°; S2-C4-C6-C7 -74°; C6-C7-C8-C9 -35°; C7-C8-C9-C10 -61°; hydrogen bond O5-H···O3 2.11 Å, 1.19